# Computed bonds broken and formed (gas phase, 298.15 K, bond dissociation enthalpies in kJ/mol, ±2 kJ/mol)

ClC1C2C=CC=CC12 + water, O → OC1(Cl)C2C=CC=CC21 + hydrogen, [H][H]
Broken: C-H in ClC1C2C=CC=CC12 437.6, O-H in water, O 496.4
Formed: C-O in OC1(Cl)C2C=CC=CC21 423.6, H-H in hydrogen, [H][H] 435.4
ΔH = 934.0 - 859.0 = 75.0 kJ/mol

ClCC1C2C=CC=CC21 + methane, C → CC1C2C=CC=CC12 + chloromethane, CCl
Broken: C-C in ClCC1C2C=CC=CC21 409.6, C-H in methane, C 438.0
Formed: C-C in CC1C2C=CC=CC12 413.6, C-H in chloromethane, CCl 414.8
ΔH = 847.6 - 828.4 = 19.2 kJ/mol